# Computed geometry and vibrations (isolated molecules, Å, at the energy minimum)

## C1CC[C@@H]2CCCO[C@]23SC[C@@H]3NC1, C11H19NOS

33
C11H19NOS
C 2.4191 -1.4912 1.2400
H 1.9936 -1.5601 -2.6704
C -2.0832 1.5106 0.4481
H 1.9328 1.2214 1.5501
H -2.4651 2.5232 0.5921
H -0.2460 2.3274 1.1469
H -2.3920 0.9435 1.3313
O 1.4322 -1.7047 0.2389
H 1.0934 -1.3825 2.9143
C 0.8645 -0.5230 -0.2812
S 2.1067 0.4452 -1.2773
C -2.7705 0.9248 -0.7830
C -0.5522 1.5667 0.4255
H -2.6996 1.6308 -1.6170
C 1.8350 -0.7492 2.4224
H -3.8357 0.8207 -0.5682
H -0.0991 -2.0434 -1.5100
C 1.1741 0.5318 1.9367
H -0.1845 1.9230 -0.5377
C 0.1554 -0.9856 -1.5905
H 1.0938 -0.2224 -3.4417
H 2.7778 -2.4811 1.5123
H 0.6715 1.0444 2.7585
C 0.1546 0.2565 0.8253
C 1.3569 -0.6970 -2.5008
H -0.7683 0.7173 -2.1639
H -2.0446 -1.0696 -0.4029
N -0.9980 -0.2591 -2.0434
H -0.5881 -0.4380 1.2337
H 2.6217 -0.5335 3.1471
C -2.2254 -0.4144 -1.2595
H -2.9779 -0.9088 -1.8778
H 3.2473 -0.9237 0.8022

Harmonic vibrations (cm^-1): 72, 96, 148, 179, 192, 228, 240, 246, 285, 312, 343, 378, 409, 421, 454, 482, 510, 541, 565, 602, 624, 716, 739, 812, 827, 848, 871, 879, 897, 933, 943, 949, 982, 991, 1011, 1029, 1062, 1066, 1099, 1121, 1126, 1131, 1144, 1154, 1174, 1203, 1216, 1232, 1241, 1251, 1276, 1283, 1294, 1309, 1320, 1323, 1336, 1368, 1375, 1386, 1388, 1393, 1404, 1408, 1412, 1484, 1484, 1485, 1493, 1498, 1507, 1511, 1516, 1530, 3004, 3011, 3013, 3013, 3017, 3020, 3034, 3036, 3051, 3065, 3066, 3071, 3072, 3081, 3088, 3088, 3114, 3154, 3547
Zero-point energy: 773.4 kJ/mol
Entropy at 298.15 K (vibrations below 60 cm^-1 counted as 60): 453.3 J/(mol K)
Rotational constants (GHz): 0.884, 0.586, 0.449

## C1CC[C@@H]2CCCO[C@@H]2CNC1, C10H19NO

31
C10H19NO
H -2.6755 -1.0218 1.1473
H 2.9648 0.6904 2.0835
H -1.0776 2.4124 -0.6134
C 1.2298 -0.8851 -0.5038
H -0.6170 -2.3187 -1.7337
H -2.6269 -2.6802 -0.5230
N 0.7742 2.4898 0.2705
H 0.1485 1.4759 -1.4313
H -0.7592 0.6273 1.3259
C -1.0750 -1.4078 -1.3476
O -2.2406 0.5697 -0.0892
H 2.0673 -1.5229 1.3671
C -2.5222 -1.6702 -0.9242
H 3.2101 -0.7925 0.2646
H -1.0499 -0.6720 -2.1543
H -3.9785 -0.4260 0.1177
C 2.1958 -0.6982 0.6611
C -0.2397 1.7365 -0.4454
C -0.8487 0.5007 0.2396
C 2.0701 1.8772 0.5196
H -0.4053 -1.5657 0.6711
H 1.4373 -0.1488 -1.2827
H 1.4497 -1.8553 -0.9562
H 0.3883 2.8312 1.1405
H 2.6875 2.6538 0.9717
H 1.2240 0.6381 2.0643
C -2.9147 -0.6512 0.1438
C 2.1026 0.6263 1.4166
H -3.1870 -1.5897 -1.7838
H 2.5276 1.6527 -0.4474
C -0.2596 -0.8756 -0.1688

Harmonic vibrations (cm^-1): 64, 134, 157, 199, 222, 234, 262, 308, 345, 375, 378, 442, 458, 512, 512, 593, 626, 714, 757, 786, 812, 823, 871, 904, 939, 958, 960, 991, 1014, 1043, 1045, 1052, 1066, 1114, 1129, 1143, 1151, 1172, 1178, 1194, 1217, 1237, 1271, 1275, 1298, 1310, 1322, 1340, 1345, 1359, 1365, 1381, 1382, 1388, 1396, 1404, 1406, 1407, 1418, 1479, 1488, 1489, 1490, 1501, 1504, 1514, 1519, 1526, 2975, 2991, 3001, 3017, 3030, 3032, 3037, 3039, 3044, 3051, 3055, 3074, 3081, 3082, 3083, 3095, 3101, 3110, 3530
Zero-point energy: 754.2 kJ/mol
Entropy at 298.15 K (vibrations below 60 cm^-1 counted as 60): 422.0 J/(mol K)
Rotational constants (GHz): 1.621, 0.693, 0.557

## C1CC[C@@H]2CCCO[C@H]2CNC1, C10H19NO

31
C10H19NO
C 1.7505 1.6050 -1.7164
C 1.2063 -0.9618 0.5455
H 0.2228 -0.2594 -2.1896
H 3.2899 -0.5385 0.4905
H -1.0674 -2.1130 1.5750
H -3.2776 -1.3186 0.3843
C -0.9426 -1.0646 1.8693
C -0.4108 0.4455 -1.6510
O -2.2763 0.3821 -0.1983
H -1.2757 -1.3130 -0.7820
H -0.0276 0.7102 1.0897
H 1.1335 -1.7515 -0.2116
H 2.3087 0.8750 0.8111
C 2.5310 0.3695 -1.2774
C -0.1701 -0.3259 0.7759
H -2.1835 0.5731 2.5070
H -0.0865 2.4578 -1.4593
H -3.9756 0.2373 0.8691
H 2.2304 2.4910 -1.2966
C -2.3087 -0.4274 2.0879
H 2.2703 -0.4880 -1.9025
C -1.0462 -0.2792 -0.4744
H -2.9078 -1.0101 2.7903
C 2.3732 -0.0248 0.1937
C -3.0435 -0.3149 0.7656
H -0.3643 -1.0625 2.7953
H -1.2165 0.7280 -2.3319
H 3.5834 0.5718 -1.4864
H 1.8220 1.6861 -2.8114
H 1.4788 -1.4730 1.4724
N 0.3798 1.5937 -1.2339

Harmonic vibrations (cm^-1): 84, 103, 183, 195, 206, 267, 288, 303, 347, 364, 378, 436, 460, 485, 518, 558, 642, 708, 769, 811, 847, 857, 882, 895, 909, 939, 950, 969, 1001, 1033, 1064, 1072, 1090, 1121, 1132, 1142, 1146, 1174, 1193, 1208, 1223, 1238, 1262, 1277, 1297, 1307, 1313, 1324, 1335, 1365, 1378, 1380, 1385, 1388, 1399, 1402, 1411, 1412, 1420, 1472, 1482, 1484, 1488, 1496, 1501, 1509, 1509, 1517, 2932, 2942, 2969, 3000, 3004, 3023, 3030, 3035, 3040, 3047, 3052, 3056, 3069, 3071, 3073, 3086, 3093, 3102, 3581
Zero-point energy: 753.1 kJ/mol
Entropy at 298.15 K (vibrations below 60 cm^-1 counted as 60): 420.2 J/(mol K)
Rotational constants (GHz): 1.719, 0.681, 0.537

## C1CC[C@@H]2CCCOC[C@H]2CC1, C11H20O

32
C11H20O
C 2.1202 0.0437 -0.2022
H -3.5000 -0.5788 0.0546
H -2.3834 -1.9003 -1.7344
H 0.5098 -1.0568 1.3503
H -1.2255 1.4142 1.5141
H 1.9268 0.2975 2.6035
H -0.5378 0.4419 2.8181
C -1.0340 -0.3640 -2.3844
C 0.2553 -0.7589 -1.6638
C -2.3271 -0.8074 -1.7156
H 0.3312 1.1322 -0.6723
H -1.3471 -2.0472 0.3578
C 2.6992 1.0990 0.7353
H -1.9421 -1.0811 1.6781
C 1.9869 1.2502 2.0657
H -3.1700 -0.4444 -2.3076
H 2.5318 1.9519 2.6977
H 1.0739 -0.6551 -2.3790
H 2.3670 -0.9553 0.1733
H 2.6654 2.0757 0.2472
H -1.0426 0.7243 -2.4993
C -1.4949 -1.0147 0.6819
H -2.3931 0.7445 -0.2221
C 0.6020 0.0968 -0.4376
O 0.6949 1.7988 1.8741
C -2.4856 -0.3443 -0.2726
C -0.1344 -0.3250 0.8519
H 3.7523 0.8718 0.9208
H -1.0112 -0.7781 -3.3949
C -0.3446 0.8466 1.8161
H 0.2281 -1.8190 -1.3909
H 2.6287 0.1413 -1.1639

Harmonic vibrations (cm^-1): 75, 101, 180, 201, 227, 266, 281, 299, 330, 352, 392, 424, 439, 501, 503, 551, 592, 757, 809, 820, 837, 848, 873, 906, 924, 939, 968, 973, 996, 1034, 1048, 1072, 1076, 1096, 1115, 1124, 1141, 1164, 1177, 1191, 1228, 1246, 1259, 1269, 1284, 1298, 1310, 1322, 1335, 1343, 1353, 1373, 1383, 1389, 1393, 1398, 1401, 1405, 1411, 1417, 1426, 1478, 1487, 1488, 1491, 1497, 1501, 1506, 1511, 1514, 2978, 3000, 3004, 3008, 3012, 3013, 3014, 3019, 3023, 3026, 3027, 3054, 3059, 3061, 3065, 3068, 3071, 3075, 3081, 3084
Zero-point energy: 783.9 kJ/mol
Entropy at 298.15 K (vibrations below 60 cm^-1 counted as 60): 422.1 J/(mol K)
Rotational constants (GHz): 1.634, 0.682, 0.540

## C1CC[C@@H]2CCCS[C@@]23CC[C@@H]3CC1, C13H22S

36
C13H22S
H 1.9538 1.9920 1.8027
S -0.3151 1.9957 -0.1593
C 2.4193 0.4735 -0.5197
H -3.9004 1.1534 0.4208
H 2.1206 -2.3258 -2.3603
H 2.0855 -2.0627 -0.6496
H 2.4239 1.5532 -0.6868
H -2.4025 3.0700 -0.1326
C 1.7305 0.9448 1.9998
H -1.8734 -1.4867 -1.3820
H -3.0126 -1.1283 0.5871
H -0.8207 -0.1512 -1.7427
C 1.5693 0.1509 0.6896
H -0.3441 1.5533 2.6814
C -0.8962 -1.0577 -1.1411
C 0.2234 0.7325 2.2484
C 1.6392 -1.7268 -1.5864
H -0.6232 -1.5441 0.9340
C -2.8782 0.9629 0.0851
H -2.9175 0.8076 -0.9945
H -0.1266 -2.3199 -2.6438
H 3.4498 0.1913 -0.2837
H -2.0390 2.4034 1.4573
H 1.6615 -0.9104 0.9342
C 1.9795 -0.2440 -1.8017
H 2.7795 -0.1485 -2.5367
C 0.1395 -2.0852 -1.6102
H 1.1202 0.2784 -2.2238
C -0.9228 -0.6689 0.3430
H -2.3527 -0.1182 1.8614
C 0.0454 0.4500 0.7302
C -2.3440 -0.2873 0.7802
H 0.0375 -0.1778 2.8222
C -2.0289 2.1884 0.3866
H -0.0058 -3.0129 -1.0497
H 2.4254 0.5552 2.7405

Harmonic vibrations (cm^-1): 72, 102, 150, 162, 200, 219, 239, 254, 268, 313, 334, 368, 376, 411, 435, 464, 504, 510, 536, 627, 639, 696, 732, 779, 810, 825, 837, 848, 872, 887, 929, 949, 952, 966, 997, 1006, 1025, 1041, 1048, 1069, 1079, 1101, 1119, 1121, 1146, 1153, 1166, 1179, 1195, 1207, 1227, 1236, 1253, 1262, 1272, 1284, 1290, 1298, 1306, 1326, 1333, 1354, 1358, 1371, 1377, 1390, 1395, 1398, 1409, 1417, 1469, 1479, 1482, 1490, 1490, 1495, 1497, 1500, 1518, 1522, 2985, 3012, 3017, 3020, 3024, 3032, 3033, 3037, 3044, 3044, 3048, 3054, 3064, 3068, 3069, 3078, 3082, 3085, 3093, 3105, 3113, 3130
Zero-point energy: 865.2 kJ/mol
Entropy at 298.15 K (vibrations below 60 cm^-1 counted as 60): 457.2 J/(mol K)
Rotational constants (GHz): 0.855, 0.608, 0.477

## C1CC[C@@H]2CCCS[C@@]23CC[C@H]3CC1, C13H22S

36
C13H22S
H -1.2632 0.8742 -2.7283
H -2.5661 -1.2661 2.5011
C -1.8412 -1.0493 1.7131
H 0.8873 -0.2507 -3.2397
C -0.7692 -1.2421 -1.1148
H 0.8228 1.8774 2.9501
H 0.6361 -2.0908 0.2591
H -0.3756 -3.2527 -0.5313
C -1.3140 -2.3717 1.1701
H 1.4030 2.6771 0.1725
C 0.8806 0.7785 -2.8794
H 1.1645 -0.8216 1.8442
H 3.0335 0.7588 -2.6242
C 0.5649 0.0660 1.6405
C 2.1390 1.0230 -2.0614
H -1.4443 0.6426 -0.3016
C -0.8132 -0.0715 2.2941
H -0.1854 -1.4887 -2.0016
C -0.5505 0.2522 -0.7950
C -0.3963 1.0644 -2.0911
H -2.4124 -0.5615 0.9235
C 0.7339 1.9981 0.6964
H -0.7980 -2.9212 1.9626
S 2.1908 0.0131 -0.5626
H -1.8180 -1.3728 -1.4001
H -0.2503 2.4633 0.7797
H 0.9028 1.4225 -3.7620
H 2.2206 2.0762 -1.7851
H -1.2787 0.9175 2.3391
H 2.2924 1.3579 2.0929
H -0.6133 -0.3467 3.3336
H -2.1826 -2.9771 0.8980
H -0.4211 2.1295 -1.8410
C -0.3912 -2.2731 -0.0482
C 1.2084 1.4152 2.0427
C 0.6041 0.5500 0.1542

Harmonic vibrations (cm^-1): 98, 128, 152, 167, 204, 226, 250, 267, 289, 295, 320, 343, 366, 387, 429, 466, 497, 510, 580, 624, 687, 696, 757, 779, 802, 822, 836, 852, 868, 884, 909, 929, 954, 965, 991, 1004, 1017, 1018, 1036, 1064, 1074, 1100, 1110, 1124, 1139, 1158, 1171, 1178, 1198, 1209, 1224, 1245, 1254, 1272, 1278, 1287, 1290, 1298, 1313, 1319, 1341, 1359, 1366, 1378, 1389, 1392, 1394, 1401, 1404, 1413, 1468, 1477, 1478, 1488, 1490, 1493, 1498, 1498, 1514, 1515, 3012, 3014, 3015, 3017, 3031, 3035, 3038, 3039, 3043, 3043, 3048, 3053, 3062, 3067, 3072, 3079, 3088, 3091, 3104, 3114, 3115, 3137
Zero-point energy: 866.0 kJ/mol
Entropy at 298.15 K (vibrations below 60 cm^-1 counted as 60): 452.1 J/(mol K)
Rotational constants (GHz): 0.922, 0.586, 0.469